## Reaction enthalpies from bond strengths, calculated (gas phase, 298.15 K, bond dissociation enthalpies in kJ/mol, ±2 kJ/mol)

CS(=O)(=O)CNC(=O)OCS(C)(=O)=O + C (methane) -> CCS(C)(=O)=O + CS(=O)(=O)CNC(=O)O; broken C-O in CS(=O)(=O)CNC(=O)OCS(C)(=O)=O 381.7, C-H in C (methane) 438.0; formed C-C in CCS(C)(=O)=O 390.5, O-H in CS(=O)(=O)CNC(=O)O 467.8; ΔH 819.7 - 858.3 = -38.6 kJ/mol

CCCOC(=O)C(N)CO + C (methane) -> CCCOC(=O)C(N)CC + O (water); broken C-O in CCCOC(=O)C(N)CO 405.8, C-H in C (methane) 438.0; formed C-C in CCCOC(=O)C(N)CC 377.4, O-H in O (water) 496.4; ΔH 843.8 - 873.8 = -30.0 kJ/mol